## Reaction thermochemistry, calculated (isolated molecules, 298.15 K, machine-learned potential, ±3 kJ/mol)

reaction,reaction enthalpy (kJ/mol),Gibbs energy of reaction (kJ/mol)
CSC1CN(F)CCO1 + ClCl -> CSC1CN(F)C(Cl)CO1 + Cl,-113,-111